Electron affinities of radicals (computed, gas phase, 298.15 K, ±2 kJ/mol)

radical: anion | electron affinity (kJ/mol)
- [CH2]C(=O)c1cnccc1C1CC1: [CH2-]C(=O)c1cnccc1C1CC1 | 223